Calculated electron affinities of radicals (gas phase, 298.15 K, machine-learned potential, ±2 kJ/mol)

{"radical": "O=C([CH]O)CC(=O)C1CO1", "anion": "O=C([CH-]O)CC(=O)C1CO1", "electron_affinity_kj_per_mol": 186.4}
{"radical": "[O]CC(=O)CC(=O)C1CO1", "anion": "O=C(C[O-])CC(=O)C1CO1", "electron_affinity_kj_per_mol": 281.1}
{"radical": "O=C([CH]C(=O)C1CO1)CO", "anion": "O=C([CH-]C(=O)C1CO1)CO", "electron_affinity_kj_per_mol": 319.9}
{"radical": "O=C(CO)CC(=O)[C]1CO1", "anion": "O=C(CO)CC(=O)[C-]1CO1", "electron_affinity_kj_per_mol": 226.0}